# Enthalpies of homolysis (computed, gas phase, 298.15 K, from a machine-learned potential, ±0.5 kcal/mol)

## COS(=O)(=O)OCSC

bond	radicals formed	enthalpy of homolysis (kcal/mol)
C-O	methyl radical, [CH3] + CSCOS([O])(=O)=O	76.1
O-S	methoxy radical, C[O] + CSCO[S](=O)=O	83.5
O-S	CO[S](=O)=O + CSC[O]	81.8
C-O	COS([O])(=O)=O + [CH2]SC	80.9
C-S	[CH2]OS(=O)(=O)OC + C[S]	73.9
C-S	COS(=O)(=O)OC[S] + methyl radical, [CH3]	75.2
C-H	[CH2]OS(=O)(=O)OCSC + hydrogen atom, [H]	101.5
C-H	COS(=O)(=O)O[CH]SC + hydrogen atom, [H]	95.2
C-H	[CH2]SCOS(=O)(=O)OC + hydrogen atom, [H]	96.0

## COS(=O)(=O)OC[N+](=O)[O-]

bond	radicals formed	enthalpy of homolysis (kcal/mol)
C-O	methyl radical, [CH3] + [O]S(=O)(=O)OC[N+](=O)[O-]	91.0
O-S	methoxy radical, C[O] + O=[N+]([O-])CO[S](=O)=O	85.0
O-S	CO[S](=O)=O + [O]C[N+](=O)[O-]	81.7
C-O	COS([O])(=O)=O + [CH2][N+](=O)[O-]	85.4
C-H	[CH2]OS(=O)(=O)OC[N+](=O)[O-] + hydrogen atom, [H]	103.3
C-H	COS(=O)(=O)O[CH][N+](=O)[O-] + hydrogen atom, [H]	98.9
C-N	[CH2]OS(=O)(=O)OC + O=[N+][O-]	58.6

## COS(=O)(=O)OCc1ccc(C)cc1

bond	radicals formed	enthalpy of homolysis (kcal/mol)
C-O	methyl radical, [CH3] + Cc1ccc(COS([O])(=O)=O)cc1	88.6
O-S	methoxy radical, C[O] + Cc1ccc(CO[S](=O)=O)cc1	84.8
O-S	CO[S](=O)=O + Cc1ccc(C[O])cc1	86.1
C-O	COS([O])(=O)=O + [CH2]c1ccc(C)cc1	77.6
C-C	[CH2]OS(=O)(=O)OC + Cc1cc[c]cc1	105.3
C-C	COS(=O)(=O)OCc1cc[c]cc1 + methyl radical, [CH3]	103.8
C-H	[CH2]OS(=O)(=O)OCc1ccc(C)cc1 + hydrogen atom, [H]	102.3
C-H	COS(=O)(=O)O[CH]c1ccc(C)cc1 + hydrogen atom, [H]	88.6
C-H	COS(=O)(=O)OCc1[c]cc(C)cc1 + hydrogen atom, [H]	113.0
C-H	COS(=O)(=O)OCc1c[c]c(C)cc1 + hydrogen atom, [H]	112.8
C-H	[CH2]c1ccc(COS(=O)(=O)OC)cc1 + hydrogen atom, [H]	89.7